## Conformers (computed, gas phase, atoms numbered as in the SMILES, hydrogens last, from a machine-learned potential, ±0.1 kcal/mol)

### CCO[C@@]1(CN)CCC[C@@H](OCc2nc(OC)no2)C[C@H]1N

conformer: shape | relative energy (kcal/mol)
1: C1-C2-O3-C4 177°; C2-O3-C4-C5 -55°; O3-C4-C5-N6 -40°; C4-C5-N6-H30 -59°; C9-C10-O11-C12 -59°; hydrogen bond N6-H···N22 2.15 Å | 0.00
2: C1-C2-O3-C4 175°; C2-O3-C4-C5 -62°; O3-C4-C5-N6 -43°; C4-C5-N6-H30 -51°; C9-C10-O11-C12 -174°; hydrogen bond N6-H···N22 2.18 Å | 0.17
3: C1-C2-O3-C4 175°; C2-O3-C4-C5 -61°; O3-C4-C5-N6 -161°; C4-C5-N6-H30 -163°; C9-C10-O11-C12 -81° | 0.93
4: C1-C2-O3-C4 -170°; C2-O3-C4-C5 -63°; O3-C4-C5-N6 -179°; C4-C5-N6-H30 150°; C9-C10-O11-C12 -145° | 1.13
5: C1-C2-O3-C4 -169°; C2-O3-C4-C5 -61°; O3-C4-C5-N6 -175°; C4-C5-N6-H30 -61°; C9-C10-O11-C12 -153° | 2.34

### CCO[C@@]1(CN)CS[C@@]2(S)CCC[C@@]12F

1: C1-C2-O3-C4 -179°; C2-O3-C4-C5 64°; O3-C4-C5-N6 55°; C4-C5-N6-H23 -63°; S8-C9-S10-H27 175° | 0.00
2: C1-C2-O3-C4 177°; C2-O3-C4-C5 60°; O3-C4-C5-N6 51°; C4-C5-N6-H23 78°; S8-C9-S10-H27 176° | 0.68
3: C1-C2-O3-C4 170°; C2-O3-C4-C5 -79°; O3-C4-C5-N6 -53°; C4-C5-N6-H23 48°; S8-C9-S10-H27 -62° | 2.01
4: C1-C2-O3-C4 175°; C2-O3-C4-C5 59°; O3-C4-C5-N6 52°; C4-C5-N6-H23 78°; S8-C9-S10-H27 48° | 2.05
5: C1-C2-O3-C4 -177°; C2-O3-C4-C5 63°; O3-C4-C5-N6 50°; C4-C5-N6-H23 78°; S8-C9-S10-H27 46° | 2.07

### CCO[C@@]1(CN)CS[C@@]2(S)CCC[C@]12F

1: C1-C2-O3-C4 171°; C2-O3-C4-C5 62°; O3-C4-C5-N6 58°; C4-C5-N6-H23 -58°; S8-C9-S10-H27 179° | 0.00
2: C1-C2-O3-C4 168°; C2-O3-C4-C5 61°; O3-C4-C5-N6 58°; C4-C5-N6-H23 -57°; S8-C9-S10-H27 52° | 0.17
3: C1-C2-O3-C4 166°; C2-O3-C4-C5 55°; O3-C4-C5-N6 -82°; C4-C5-N6-H23 -94°; S8-C9-S10-H27 165° | 1.15
4: C1-C2-O3-C4 164°; C2-O3-C4-C5 179°; O3-C4-C5-N6 -66°; C4-C5-N6-H23 -176°; S8-C9-S10-H27 171° | 1.17
5: C1-C2-O3-C4 -168°; C2-O3-C4-C5 -63°; O3-C4-C5-N6 -61°; C4-C5-N6-H23 57°; S8-C9-S10-H27 60° | 1.68

### CCO[C@@]1(CN)CS[C@]2(S)CCC[C@@]12F

1: C1-C2-O3-C4 166°; C2-O3-C4-C5 -70°; O3-C4-C5-N6 -46°; C4-C5-N6-H23 -74°; S8-C9-S10-H27 59° | 0.00
2: C1-C2-O3-C4 -179°; C2-O3-C4-C5 53°; O3-C4-C5-N6 59°; C4-C5-N6-H23 -177°; S8-C9-S10-H27 48° | 0.18
3: C1-C2-O3-C4 174°; C2-O3-C4-C5 49°; O3-C4-C5-N6 56°; C4-C5-N6-H23 -42°; S8-C9-S10-H27 50° | 0.21
4: C1-C2-O3-C4 173°; C2-O3-C4-C5 41°; O3-C4-C5-N6 54°; C4-C5-N6-H23 63°; S8-C9-S10-H27 52° | 1.11
5: C1-C2-O3-C4 73°; C2-O3-C4-C5 -100°; O3-C4-C5-N6 -50°; C4-C5-N6-H23 58°; S8-C9-S10-H27 -86° | 1.68